Heats of reaction, calculated (gas phase, 298.15 K, ±0.5 to 1.1 kcal/mol):

| reaction | heat of reaction (kcal/mol) | ΔG (kcal/mol) |
| --- | --- | --- |
| c1snnc1CSC12CCCC13CCCC3CC2 + ClCl = ClC1CC2(SCc3csnn3)CCCC23CCCC13 + Cl | -30.2 | -29.4 |
| c1snnc1CSC12CCCC13CCCC3CC2 + C = CSC12CCCC13CCCC3CC2 + Cc1csnn1 | 3.1 | -0.5 |
| c1snnc1CSC12CCCC13CCCC3CC2 + ClCl = Clc1snnc1CSC12CCCC13CCCC3CC2 + Cl | -22.7 | -22.1 |
| c1snnc1CSC12CCCC13CCCC3CC2 + OO = O=S(Cc1csnn1)C12CCCC13CCCC3CC2 + O | -53.1 | -51.3 |
| c1snnc1CSC12CCCC13CCCC3CC2 + ClCl = ClC1CC2CCC3(SCc4csnn4)CCCC23C1 + Cl | -31.4 | -30.7 |
| c1snnc1CSC12CCCC13CCCC3CC2 + O[N+](=O)[O-] = O=[N+]([O-])c1snnc1CSC12CCCC13CCCC3CC2 + O | -19.0 | -17.6 |
| C#CCC(N)CCO + C = C#CCC + NCCCO | 5.9 | 3.8 |
| C#CCC(N)CCO = C#CCC(N)CC=O + [H][H] | 17.7 | 8.7 |
| C#CCC(N)CCO + [H][H] = C=CCC(N)CCO | -39.7 | -31.0 |
| C#CCC(N)CCO + C = C#CCC(C)N + CCO | 4.3 | 1.7 |
| C#CCC(N)CCO + ClCl = C#CCC(N)C(Cl)CO + Cl | -29.9 | -29.2 |
| C#CCC(N)CCO = C#CCC(N)C=C + O | 10.7 | -1.0 |
| C#CCC(N)CCO + ClCl = C#CC(Cl)C(N)CCO + Cl | -28.2 | -27.5 |